Conformers (calculated, gas phase, atoms numbered as in the SMILES, hydrogens last, ±0.1 kcal/mol):

**C#CCC(=O)OCSC**

conformer: shape | ΔE (kcal/mol)
1: C2-C3-C4-O5 -7°; C3-C4-O6-C7 179°; C4-O6-C7-S8 -93°; O6-C7-S8-C9 86° | 0.00
2: C2-C3-C4-O5 131°; C3-C4-O6-C7 -179°; C4-O6-C7-S8 93°; O6-C7-S8-C9 -87° | 0.29
3: C2-C3-C4-O5 121°; C3-C4-O6-C7 177°; C4-O6-C7-S8 -177°; O6-C7-S8-C9 68° | 0.54
4: C2-C3-C4-O5 3°; C3-C4-O6-C7 -180°; C4-O6-C7-S8 178°; O6-C7-S8-C9 70° | 0.81
5: C2-C3-C4-O5 -123°; C3-C4-O6-C7 180°; C4-O6-C7-S8 -137°; O6-C7-S8-C9 -67° | 1.02

**C#CCCC(=O)OCC(C)(C)C**

1: C2-C3-C4-C5 180°; C3-C4-C5-O6 -1°; C4-C5-O7-C8 -180°; C5-O7-C8-C9 -180°; O7-C8-C9-C10 -61° | 0.00
2: C2-C3-C4-C5 -180°; C3-C4-C5-O6 0°; C4-C5-O7-C8 -179°; C5-O7-C8-C9 105°; O7-C8-C9-C10 178° | 0.31
3: C2-C3-C4-C5 -68°; C3-C4-C5-O6 -37°; C4-C5-O7-C8 179°; C5-O7-C8-C9 104°; O7-C8-C9-C10 178° | 0.36
4: C2-C3-C4-C5 -68°; C3-C4-C5-O6 -38°; C4-C5-O7-C8 179°; C5-O7-C8-C9 175°; O7-C8-C9-C10 179° | 0.55

**C#CCCC(=O)OCC(C)C**

1: C2-C3-C4-C5 -179°; C3-C4-C5-O6 0°; C4-C5-O7-C8 -179°; C5-O7-C8-C9 84°; O7-C8-C9-C10 59° | 0.00
2: C2-C3-C4-C5 180°; C3-C4-C5-O6 -1°; C4-C5-O7-C8 180°; C5-O7-C8-C9 179°; O7-C8-C9-C10 -62° | 0.02
3: C2-C3-C4-C5 -180°; C3-C4-C5-O6 1°; C4-C5-O7-C8 -180°; C5-O7-C8-C9 179°; O7-C8-C9-C10 -63° | 0.30
4: C2-C3-C4-C5 -68°; C3-C4-C5-O6 -34°; C4-C5-O7-C8 179°; C5-O7-C8-C9 105°; O7-C8-C9-C10 -63° | 0.53
5: C2-C3-C4-C5 179°; C3-C4-C5-O6 0°; C4-C5-O7-C8 -179°; C5-O7-C8-C9 104°; O7-C8-C9-C10 61° | 0.66